# Bond strengths, computed (gas phase, 298.15 K, some bonds left out, ±3 kJ/mol)

## NC(=O)c1ccc(-c2ccc([N+](=O)[O-])cc2)cc1

bond: radicals formed; bond dissociation enthalpy (kJ/mol)
C-C: NC(=O)c1cc[c]cc1 + O=[N+]([O-])c1cc[c]cc1; 497.3
C-H: NC(=O)c1ccc(-c2c[c]c([N+](=O)[O-])cc2)cc1 + hydrogen atom ([H]); 483.4
C-H: NC(=O)c1[c]cc(-c2ccc([N+](=O)[O-])cc2)cc1 + hydrogen atom ([H]); 482.1
C-H: NC(=O)c1ccc(-c2[c]cc([N+](=O)[O-])cc2)cc1 + hydrogen atom ([H]); 474.2
C-H: NC(=O)c1c[c]c(-c2ccc([N+](=O)[O-])cc2)cc1 + hydrogen atom ([H]); 471.7
N-H: [NH]C(=O)c1ccc(-c2ccc([N+](=O)[O-])cc2)cc1 + hydrogen atom ([H]); 462.2
C-C: N[C]=O + O=[N+]([O-])c1ccc(-c2cc[c]cc2)cc1; 421.2
C-N: amino radical ([NH2]) + O=[C]c1ccc(-c2ccc([N+](=O)[O-])cc2)cc1; 411.3
C-N: NC(=O)c1ccc(-c2cc[c]cc2)cc1 + O=[N+][O-]; 308.5

## O=C(CB(O)O)CC(O)c1ccc([N+](=O)[O-])cc1

B-O: O=C(C[B]O)CC(O)c1ccc([N+](=O)[O-])cc1 + hydroxyl radical ([OH]); 638.1
O-H: [O]B(O)CC(=O)CC(O)c1ccc([N+](=O)[O-])cc1 + hydrogen atom ([H]); 494.8
C-H: O=C(CB(O)O)CC(O)c1c[c]c([N+](=O)[O-])cc1 + hydrogen atom ([H]); 490.6
C-H: O=C(CB(O)O)CC(O)c1[c]cc([N+](=O)[O-])cc1 + hydrogen atom ([H]); 486.3
O-H: [O]C(CC(=O)CB(O)O)c1ccc([N+](=O)[O-])cc1 + hydrogen atom ([H]); 454.7
C-B: [CH2]C(=O)CC(O)c1ccc([N+](=O)[O-])cc1 + O[B]O; 428.3
C-C: O=C(C[CH]O)CB(O)O + O=[N+]([O-])c1cc[c]cc1; 426.2
C-H: O=C([CH]C(O)c1ccc([N+](=O)[O-])cc1)CB(O)O + hydrogen atom ([H]); 397.2
C-H: O=C([CH]B(O)O)CC(O)c1ccc([N+](=O)[O-])cc1 + hydrogen atom ([H]); 394.3
C-C: O=[C]CB(O)O + [CH2]C(O)c1ccc([N+](=O)[O-])cc1; 369.9
C-C: O=[C]CC(O)c1ccc([N+](=O)[O-])cc1 + [CH2]B(O)O; 359.5
C-O: O=C(C[CH]c1ccc([N+](=O)[O-])cc1)CB(O)O + hydroxyl radical ([OH]); 354.8
C-H: O=C(CB(O)O)C[C](O)c1ccc([N+](=O)[O-])cc1 + hydrogen atom ([H]); 350.5
C-C: [CH2]C(=O)CB(O)O + O=[N+]([O-])c1ccc([CH]O)cc1; 289.8

## CC(C)c1ccnc(N)c1

C-H: CC(C)c1[c]cnc(N)c1 + hydrogen atom ([H]); 476.6
C-H: CC(C)c1[c]c(N)ncc1 + hydrogen atom ([H]); 471.1
C-H: CC(C)c1c[c]nc(N)c1 + hydrogen atom ([H]); 449.9
C-N: CC(C)c1c[c]ncc1 + amino radical ([NH2]); 438.7
C-H: [CH2]C(C)c1ccnc(N)c1 + hydrogen atom ([H]); 425.6
C-C: isopropyl radical (C[CH]C) + Nc1c[c]ccn1; 422.2
N-H: CC(C)c1ccnc([NH])c1 + hydrogen atom ([H]); 396.8
C-H: C[C](C)c1ccnc(N)c1 + hydrogen atom ([H]); 365.9
C-C: methyl radical ([CH3]) + C[CH]c1ccnc(N)c1; 325.2

## O=CN(CB(O)O)Cc1ccc([N+](=O)[O-])cc1

B-O: O=CN(C[B]O)Cc1ccc([N+](=O)[O-])cc1 + hydroxyl radical ([OH]); 641.0
C-H: O=CN(CB(O)O)Cc1c[c]c([N+](=O)[O-])cc1 + hydrogen atom ([H]); 481.6
O-H: [O]B(O)CN(C=O)Cc1ccc([N+](=O)[O-])cc1 + hydrogen atom ([H]); 479.3
C-H: O=CN(CB(O)O)Cc1[c]cc([N+](=O)[O-])cc1 + hydrogen atom ([H]); 473.1
C-B: [CH2]N(C=O)Cc1ccc([N+](=O)[O-])cc1 + O[B]O; 412.5
C-H: O=[C]N(CB(O)O)Cc1ccc([N+](=O)[O-])cc1 + hydrogen atom ([H]); 402.6
C-C: [CH2]N(C=O)CB(O)O + O=[N+]([O-])c1cc[c]cc1; 402.1
C-N: formyl radical ([CH]=O) + O=[N+]([O-])c1ccc(C[N]CB(O)O)cc1; 393.3
C-N: O=C[N]Cc1ccc([N+](=O)[O-])cc1 + [CH2]B(O)O; 384.1
C-H: O=CN([CH]B(O)O)Cc1ccc([N+](=O)[O-])cc1 + hydrogen atom ([H]); 369.2
C-H: O=CN([CH]c1ccc([N+](=O)[O-])cc1)CB(O)O + hydrogen atom ([H]); 353.6
C-N: O=C[N]CB(O)O + [CH2]c1ccc([N+](=O)[O-])cc1; 322.3
C-N: O=CN(CB(O)O)Cc1cc[c]cc1 + O=[N+][O-]; 304.1